# Calculated isomers of C11H19NOS (isolated molecules, 298.15 K, ±0.01 eV)

isomer,relative enthalpy (eV)
C1C[C@@H]2COCN[C@]23CCCS[C@@H]3C1,0.000
C1C[C@@H]2COCN[C@@]23CCCS[C@@H]3C1,0.116
C1C[C@@H]2COCN[C@@]23CCCS[C@H]3C1,0.213
C1C[C@@H]2COCN[C@]23CCCS[C@H]3C1,0.562